## Reaction energies, calculated (gas phase, 298.15 K, ±3 kJ/mol)

| reaction | type | ΔH (kJ/mol) |
| --- | --- | --- |
| O=C(CCCO)OP(=O)(O)O + ClCl ⇌ O=C(CCC(O)Cl)OP(=O)(O)O + Cl | chlorination of a saturated carbon | -135 |
| O=C(CCCl)OP(=O)(O)O + ClCl ⇌ O=C(CC(Cl)Cl)OP(=O)(O)O + Cl | chlorination of a saturated carbon | -106 |
| O=C(CCO)OP(=O)(O)O + C ⇌ CC(=O)OP(=O)(O)O + CCO | exchange of groups with methane | 15 |
| O=C(CF)OP(=O)(O)O + ClCl ⇌ O=C(OP(=O)(O)O)C(F)Cl + Cl | chlorination of a saturated carbon | -107 |
| O=C(CO)OP(=O)(O)O + O ⇌ O=C(O)CO + O=P(O)(O)O | hydrolysis of the phosphate | -21 |
| O=C(COC(F)(F)F)OP(=O)(O)O + ClCl ⇌ O=C(OP(=O)(O)O)C(Cl)OC(F)(F)F + Cl | chlorination of a saturated carbon | -96 |
| O=C(C[SiH3])OP(=O)(O)O + C ⇌ CC(=O)OP(=O)(O)O + C[SiH3] | exchange of groups with methane | 6 |
| O=C(Cc1ccc(C(F)(F)F)cc1)OP(=O)(O)O + ClCl ⇌ O=C(OP(=O)(O)O)C(Cl)c1ccc(C(F)(F)F)cc1 + Cl | chlorination of a saturated carbon | -101 |